**Bond lengths and angles of CC[C@H]1CC[C@H](CN)C[C@H]1SC (computed, isolated molecules, atoms numbered as in the SMILES, hydrogens last)**

{"bond": "C1-C2", "length_angstrom": 1.522}
{"bond": "C2-C3", "length_angstrom": 1.526}
{"bond": "C3-C4", "length_angstrom": 1.527}
{"bond": "C4-C5", "length_angstrom": 1.524}
{"bond": "C5-C6", "length_angstrom": 1.525}
{"bond": "C6-C7", "length_angstrom": 1.528}
{"bond": "C7-N8", "length_angstrom": 1.459}
{"bond": "C6-C9", "length_angstrom": 1.525}
{"bond": "C9-C10", "length_angstrom": 1.530}
{"bond": "C10-S11", "length_angstrom": 1.825}
{"bond": "S11-C12", "length_angstrom": 1.800}
{"bond": "C10-C3", "length_angstrom": 1.535}

{"angle": "C1-C2-C3", "value_degrees": 114.0}
{"angle": "C2-C3-C4", "value_degrees": 111.4}
{"angle": "C2-C3-C10", "value_degrees": 114.1}
{"angle": "C4-C3-C10", "value_degrees": 110.8}
{"angle": "C3-C4-C5", "value_degrees": 111.7}
{"angle": "C4-C5-C6", "value_degrees": 111.7}
{"angle": "C5-C6-C7", "value_degrees": 110.6}
{"angle": "C5-C6-C9", "value_degrees": 109.8}
{"angle": "C7-C6-C9", "value_degrees": 112.0}
{"angle": "C6-C7-N8", "value_degrees": 116.8}
{"angle": "C6-C9-C10", "value_degrees": 113.1}
{"angle": "C9-C10-S11", "value_degrees": 112.2}
{"angle": "C9-C10-C3", "value_degrees": 110.6}
{"angle": "S11-C10-C3", "value_degrees": 110.6}